## Calculated isomers (isolated molecules, 298.15 K)

### C12H17N5O3S2 (±4 kJ/mol)

isomer                                                         relative enthalpy (kJ/mol)
CS[C@@]12CCCC[C@@H](NC(=O)COC(=O)c3nn[nH]n3)[C@@H]1S2          0
N#C[C@@H]1C[C@@H]2CCCC[C@@]2(OCc2[nH]nnc2S(N)(=O)=O)S1         2
COC(=O)[C@@H]1S[C@@H]2N[C@@H](SCN(/C=N/O)c3cn[nH]c3)C[C@@H]21  173

### C8H13F (±0.8 kJ/mol)

isomer               relative enthalpy (kJ/mol)
C=C(/C=C/F)C(C)(C)C  0
C=C(/C=C\F)C(C)(C)C  3

### C18H16N2O3S (±1.4 kJ/mol)

isomer                                      relative enthalpy (kJ/mol)
CCc1ccc(C=O)c(Oc2cc(N)c(/C=N/O)c3ccsc23)c1  0
CCc1ccc(C=O)c(Oc2cc(N)c(/C=N\O)c3ccsc23)c1  15

### C9H10N3O2P (±1 kJ/mol)

isomer                      relative enthalpy (kJ/mol)
CP(C)c1cnc(/C=N\O)c2ncoc12  0
CP(C)c1cnc(/C=N/O)c2ncoc12  6

### C11H20N2O2S3 (±1.2 kJ/mol)

isomer                                        relative enthalpy (kJ/mol)
O=S(=O)(N[C@@H]1CCSC1)[C@]12CCC[C@H]1SCNC2    0
O=S(=O)(N[C@@H]1CCSC1)[C@@]12CCC[C@@H]1SCNC2  3
O=S(=O)(N[C@@H]1CCSC1)[C@]12CCC[C@@H]1SCNC2   13
O=S(=O)(N[C@@H]1CCSC1)[C@@]12CCC[C@H]1SCNC2   22

### C6H7NO3 (±0.8 kJ/mol)

isomer                    relative enthalpy (kJ/mol)
CC(=O)O/C=C\[C@@H](O)C#N  0
CC(=O)O/C=C/[C@@H](O)C#N  2

### C7H11NO4 (±0.9 kJ/mol)

isomer                 relative enthalpy (kJ/mol)
COC/C=N\C(=O)CCC(=O)O  0
COC/C=N/C(=O)CCC(=O)O  1

### C11H8FNO2 (±1 kJ/mol)

isomer                             relative enthalpy (kJ/mol)
N#Cc1ccc([C@@H](O)/C=C/C(=O)F)cc1  0
N#Cc1ccc([C@@H](O)/C=C\C(=O)F)cc1  3